**Reaction thermochemistry (computed, isolated molecules, 298.15 K, ±0.03 eV)**

reaction,type,heat of reaction (eV)
CC(CO)CC(F)(F)F + chlorine (ClCl) → CC(Cl)(CO)CC(F)(F)F + hydrogen chloride (Cl),chlorination of a saturated carbon,-1.357
CC(CO)CC(F)(F)F → CC(C=O)CC(F)(F)F + hydrogen ([H][H]),loss of hydrogen from the alcohol,0.761
CC(CO)CC(F)(F)F → C=C(C)CC(F)(F)F + water (O),loss of water,0.321
CC(CO)CC(F)(F)F + methane (C) → CC(C)CO + CC(F)(F)F,exchange of groups with methane,0.060
OCCSCC(F)(F)F + methane (C) → CCSCC(F)(F)F + methanol (CO),exchange of groups with methane,0.270
OCCSCC(F)(F)F → O=CCSCC(F)(F)F + hydrogen ([H][H]),loss of hydrogen from the alcohol,0.767
OCCSCC(F)(F)F + hydrogen peroxide (OO) → O=S(CCO)CC(F)(F)F + water (O),oxidation of the sulfur atom with hydrogen peroxide,-2.156
OCCSCC(F)(F)F → C=CSCC(F)(F)F + water (O),loss of water,0.408
CNC1CCCCC1C + chlorine (ClCl) → CNC1CCCCC1CCl + hydrogen chloride (Cl),chlorination of a saturated carbon,-1.276
CNC1CCCCC1C + chlorine (ClCl) → CNC1CCCC(Cl)C1C + hydrogen chloride (Cl),chlorination of a saturated carbon,-1.375